Computed geometry (gas phase, Å, at the energy minimum)

24
C7H10O7
H 2.261 -0.011 -0.465
H 1.372 1.816 -1.905
C -2.422 -0.349 0.062
C -0.196 0.293 -0.096
H 2.733 1.176 0.763
H -2.378 -0.329 -1.020
O -3.413 -1.205 2.360
H -2.971 -4.070 1.136
H 1.772 3.004 -0.675
O 0.746 0.924 0.596
H 4.400 3.157 -2.949
O -0.062 -0.236 -1.166
C 2.035 0.962 -0.039
C 3.444 2.183 -1.676
H -1.584 -3.627 2.119
H -3.312 0.111 0.473
H -3.192 -3.714 2.874
O -2.346 -1.705 0.434
O 4.407 1.542 -1.345
C -2.867 -2.008 1.659
O -1.334 0.367 0.613
C 2.067 2.043 -1.097
C -2.649 -3.455 1.972
O 3.489 3.132 -2.630
SMILES: CC(=O)OCOC(=O)OCCC(=O)O

22
C6H10O6
H 1.987 -1.004 -0.328
O -1.401 -0.492 1.144
C 2.396 2.159 -0.095
H 2.772 4.146 -0.728
H -2.185 -2.908 1.304
H 1.289 3.417 -1.391
C 1.921 -0.107 0.275
O 2.769 2.279 1.037
C 2.330 3.240 -1.127
O 1.963 0.976 -0.621
H 2.703 -0.021 1.019
H -3.383 -0.562 1.307
O -0.307 -1.143 -0.722
H -2.815 -0.490 -0.378
C -2.659 -0.950 0.597
H 2.849 2.924 -2.028
H -1.589 -2.570 -1.019
O -2.420 -2.985 -0.764
H -3.814 -2.733 0.656
C -2.772 -2.461 0.494
O 0.707 -0.091 1.004
C -0.342 -0.625 0.367
SMILES: CC(=O)OCOC(=O)OCCO

30
C8H16O5Si
H -0.947 -0.222 0.611
C -1.902 2.979 -1.258
H -3.496 3.567 0.011
H 2.285 -3.678 1.802
H -0.300 1.320 -3.477
Si 0.975 -1.643 1.255
O -1.526 1.905 -2.007
O -1.263 3.991 -1.185
H 1.438 0.455 2.469
C -0.273 2.015 -2.646
H 0.926 -4.070 0.746
O 1.832 0.194 -0.614
H 0.656 -3.776 2.463
C 1.501 -0.606 2.712
C 1.236 -3.459 1.595
H -3.086 1.833 0.080
H 0.861 -0.791 3.577
H -0.082 3.040 -2.939
C 2.076 -1.184 -0.217
O 0.357 -0.513 -2.174
H 2.529 -0.823 3.005
C 0.929 0.351 -1.567
O 0.761 1.677 -1.748
C -0.802 -1.284 0.819
H 1.919 -1.834 -1.076
H -3.962 2.459 -1.306
H 3.132 -1.212 0.050
H -1.458 -1.552 1.649
C -3.200 2.700 -0.568
H -1.116 -1.838 -0.065
SMILES: CC(=O)OCOC(=O)OC[Si](C)(C)C

28
C11H11FO5
H 4.577 -0.101 -0.603
O 0.195 -0.311 -2.544
O -1.655 -0.080 -1.468
O -0.405 -1.920 -1.065
H 1.761 -0.654 -3.734
H -0.445 -1.170 3.663
H -1.215 -1.935 1.414
O 2.917 1.174 -2.908
H 1.257 -2.067 -2.714
C 3.911 0.745 -0.757
C -0.988 -0.512 3.001
O 2.339 -0.682 -1.759
H -3.514 -0.016 -0.720
C -1.429 -0.931 1.751
H 4.481 1.651 -0.927
H -2.699 -1.581 -0.494
C 1.410 -0.997 -2.768
C -1.951 1.676 2.592
C -2.583 -0.502 -0.442
C 3.027 0.483 -1.935
C -0.605 -0.876 -1.625
F -0.838 1.198 4.600
H 3.296 0.847 0.135
C -2.385 1.239 1.348
H -2.928 1.919 0.705
C -2.129 -0.062 0.916
H -2.141 2.679 2.944
C -1.259 0.786 3.394
SMILES: CC(=O)OCOC(=O)OCc1ccc(F)cc1

25
C9H10O5S
S 1.088 -1.040 3.369
H -2.162 -0.774 -1.139
C 1.524 -0.948 1.709
C -1.694 0.933 -2.285
H 1.010 -2.008 -0.089
H -3.513 0.332 -1.351
O -1.176 1.023 -3.362
C -2.662 -0.121 -1.853
O -1.474 1.812 -1.265
C 1.110 1.379 -0.192
H -0.495 -2.809 3.907
H -0.559 -3.542 1.386
C 2.458 0.100 1.213
H -2.984 -0.694 -2.715
H 2.943 -0.232 0.299
O 1.105 0.528 -1.040
H -0.713 3.702 -1.384
O 0.441 2.540 -0.250
C 0.880 -1.910 0.978
H 3.206 0.360 1.955
C 0.046 -2.364 3.089
O 1.776 1.350 0.957
C 0.032 -2.726 1.771
H 0.182 2.433 -2.305
C -0.368 2.675 -1.402
SMILES: CC(=O)OCOC(=O)OCc1cccs1

28
C8H15NO4
C 0.190 -2.146 0.747
C -0.736 4.301 -1.638
H 1.348 -2.823 2.459
C 1.096 -3.155 1.451
H -2.622 4.200 -2.374
O -0.152 2.135 -0.755
H 1.224 -0.471 1.653
C 0.966 -0.844 0.661
H 0.591 -4.117 1.530
O 0.145 0.138 0.001
C 0.714 1.330 -0.126
H 0.571 3.929 0.001
H 2.024 -3.305 0.898
O -0.503 5.464 -1.899
H 1.220 3.463 -1.572
N -1.900 3.676 -1.916
C -1.087 -1.945 1.558
H -1.747 -1.225 1.077
H -0.686 -3.595 -0.594
O 1.810 1.646 0.250
H 1.886 -0.969 0.089
H -2.033 2.710 -1.687
H -0.775 -1.934 -1.185
H -1.622 -2.890 1.654
C -0.149 -2.649 -0.654
H -0.857 -1.583 2.561
C 0.326 3.469 -0.953
H 0.758 -2.812 -1.239
SMILES: CC(C)(C)COC(=O)OCC(N)=O